**Conformers, calculated (isolated molecules, atoms numbered as in the SMILES, hydrogens last, ±0.4 kJ/mol)**

**COC(=O)c1[nH]cnc1[C@H](CN)[C@]1(P(C)C)NCC[C@@H]1N**

conformer: shape, relative energy (kJ/mol)
1: C1-O2-C3-O4 0°; O2-C3-C5-N6 5°; N8-C9-C10-C11 83°; C9-C10-C11-N12 137°; C10-C11-N12-H30 175°; hydrogen bond N17-H···N12 2.17 Å; hydrogen bond N21-H···N8 2.08 Å, 0.00
2: C1-O2-C3-O4 1°; O2-C3-C5-N6 -176°; N8-C9-C10-C11 40°; C9-C10-C11-N12 177°; C10-C11-N12-H30 84°; hydrogen bond N21-H···N12 2.16 Å, 6.74
3: C1-O2-C3-O4 0°; O2-C3-C5-N6 3°; N8-C9-C10-C11 -129°; C9-C10-C11-N12 45°; C10-C11-N12-H30 177°; hydrogen bond N17-H···O4 2.11 Å; hydrogen bond N21-H···N8 2.21 Å, 7.03
4: C1-O2-C3-O4 1°; O2-C3-C5-N6 -2°; N8-C9-C10-C11 76°; C9-C10-C11-N12 69°; C10-C11-N12-H30 62°; hydrogen bond N21-H···N8 2.08 Å, 9.49
5: C1-O2-C3-O4 0°; O2-C3-C5-N6 -179°; N8-C9-C10-C11 40°; C9-C10-C11-N12 71°; C10-C11-N12-H30 67°, 10.78

**COC(=O)c1[nH]cnc1[C@H](CN)[C@@]1(P(C)C)NCC[C@H]1N**

1: C1-O2-C3-O4 0°; O2-C3-C5-N6 4°; N8-C9-C10-C11 52°; C9-C10-C11-N12 61°; C10-C11-N12-H30 -176°; hydrogen bond N21-H···N8 2.09 Å, 0.00
2: C1-O2-C3-O4 1°; O2-C3-C5-N6 -1°; N8-C9-C10-C11 68°; C9-C10-C11-N12 68°; C10-C11-N12-H30 -180°, 0.16
3: C1-O2-C3-O4 -4°; O2-C3-C5-N6 175°; N8-C9-C10-C11 -138°; C9-C10-C11-N12 146°; C10-C11-N12-H30 177°; hydrogen bond N17-H···N12 2.06 Å; hydrogen bond N21-H···N8 2.04 Å, 7.59
4: C1-O2-C3-O4 1°; O2-C3-C5-N6 1°; N8-C9-C10-C11 -124°; C9-C10-C11-N12 51°; C10-C11-N12-H30 176°; hydrogen bond N17-H···O4 2.00 Å, 13.50
5: C1-O2-C3-O4 0°; O2-C3-C5-N6 1°; N8-C9-C10-C11 65°; C9-C10-C11-N12 -172°; C10-C11-N12-H30 -56°; hydrogen bond N21-H···N8 2.12 Å, 14.10

**COC(=O)c1[nH]cnc1[C@H](CN)[C@@]1(P(C)C)NCC[C@@H]1N**

1: C1-O2-C3-O4 0°; O2-C3-C5-N6 -7°; N8-C9-C10-C11 41°; C9-C10-C11-N12 67°; C10-C11-N12-H30 74°, 0.00
2: C1-O2-C3-O4 0°; O2-C3-C5-N6 2°; N8-C9-C10-C11 44°; C9-C10-C11-N12 -68°; C10-C11-N12-H30 59°; hydrogen bond N12-H···N8 2.18 Å; hydrogen bond N21-H···N12 2.11 Å, 6.01
3: C1-O2-C3-O4 0°; O2-C3-C5-N6 1°; N8-C9-C10-C11 -145°; C9-C10-C11-N12 51°; C10-C11-N12-H30 -68°; hydrogen bond N17-H···N8 2.17 Å, 10.04
4: C1-O2-C3-O4 2°; O2-C3-C5-N6 -178°; N8-C9-C10-C11 58°; C9-C10-C11-N12 61°; C10-C11-N12-H30 -63°, 12.28
5: C1-O2-C3-O4 -10°; O2-C3-C5-N6 163°; N8-C9-C10-C11 -127°; C9-C10-C11-N12 69°; C10-C11-N12-H30 -174°, 18.63

**COC(=O)c1[nH]cnc1S**

1: C1-O2-C3-O4 0°; O2-C3-C5-N6 0°; N8-C9-S10-H16 180°, 0.00
2: C1-O2-C3-O4 0°; O2-C3-C5-N6 -180°; N8-C9-S10-H16 0°, 0.12
3: C1-O2-C3-O4 0°; O2-C3-C5-N6 180°; N8-C9-S10-H16 -179°, 1.48
4: C1-O2-C3-O4 0°; O2-C3-C5-N6 0°; N8-C9-S10-H16 -1°, 5.17

16
COC(=O)c1[nH]cnc1S conformer 1, 0.00 kJ/mol
C -1.31 -2.11 -1.48
O -0.30 -1.35 -0.82
C -0.73 -0.19 -0.28
O -1.88 0.19 -0.36
C 0.34 0.53 0.37
N 1.64 0.06 0.44
C 2.35 0.98 1.12
N 1.61 2.01 1.50
C 0.36 1.73 1.04
S -0.94 2.85 1.34
H -1.73 -1.53 -2.31
H -0.82 -3.00 -1.85
H -2.11 -2.37 -0.79
H 1.97 -0.80 0.04
H 3.40 0.87 1.32
H -1.85 2.11 0.70

16
COC(=O)c1[nH]cnc1S conformer 2, 0.12 kJ/mol
C -2.48 1.58 -0.55
O -1.40 0.86 0.06
C -0.49 0.39 -0.80
O -0.54 0.53 -2.00
C 0.57 -0.33 -0.13
N 1.59 -0.89 -0.86
C 2.42 -1.50 0.02
N 2.01 -1.37 1.26
C 0.85 -0.64 1.19
S -0.07 -0.23 2.61
H -3.11 1.90 0.27
H -3.02 0.94 -1.24
H -2.10 2.45 -1.09
H 1.67 -0.84 -1.86
H 3.31 -2.02 -0.29
H 0.79 -0.84 3.43

16
COC(=O)c1[nH]cnc1S conformer 3, 1.48 kJ/mol
C -1.21 -2.07 1.59
O -0.41 -1.36 0.63
C -0.59 -0.03 0.63
O -1.36 0.54 1.36
C 0.24 0.65 -0.35
N 0.13 2.02 -0.45
C 0.99 2.42 -1.41
N 1.64 1.41 -1.95
C 1.18 0.30 -1.30
S 1.84 -1.25 -1.76
H -0.95 -3.11 1.47
H -0.98 -1.72 2.59
H -2.26 -1.90 1.38
H -0.48 2.58 0.12
H 1.11 3.46 -1.69
H 1.10 -1.95 -0.89

16
COC(=O)c1[nH]cnc1S conformer 4, 5.17 kJ/mol
C -2.57 -0.08 -1.64
O -1.27 -0.41 -1.13
C -0.83 0.41 -0.15
O -1.46 1.35 0.27
C 0.48 0.02 0.31
N 1.20 -1.05 -0.17
C 2.37 -1.08 0.50
N 2.45 -0.12 1.40
C 1.28 0.58 1.29
S 0.91 1.97 2.27
H -3.31 -0.12 -0.84
H -2.56 0.93 -2.06
H -2.78 -0.81 -2.40
H 0.89 -1.67 -0.90
H 3.12 -1.82 0.32
H 2.07 1.89 2.93

**COC(=O)c1[nH]nnc1NC(=O)[C@H]1[C@H]2CNCN[C@H]21**

1: C1-O2-C3-O4 0°; O2-C3-C5-N6 1°; N8-C9-N10-C11 -7°; C9-N10-C11-O12 -177°; N10-C11-C13-C14 157°; hydrogen bond N10-H···O4 2.23 Å; hydrogen bond N16-H···O12 2.13 Å, 0.00
2: C1-O2-C3-O4 -1°; O2-C3-C5-N6 179°; N8-C9-N10-C11 6°; C9-N10-C11-O12 -180°; N10-C11-C13-C14 153°; hydrogen bond N16-H···O12 2.13 Å, 0.17
3: C1-O2-C3-O4 0°; O2-C3-C5-N6 13°; N8-C9-N10-C11 -132°; C9-N10-C11-O12 0°; N10-C11-C13-C14 121°; hydrogen bond N16-H···O12 2.18 Å; hydrogen bond N18-H···O12 2.29 Å, 2.08
4: C1-O2-C3-O4 6°; O2-C3-C5-N6 -163°; N8-C9-N10-C11 -127°; C9-N10-C11-O12 -11°; N10-C11-C13-C14 -110°; hydrogen bond N10-H···N18 2.03 Å, 8.53

**COC(=O)c1[nH]nnc1Nc1ccccc1**

1: C1-O2-C3-O4 0°; O2-C3-C5-N6 0°; N8-C9-N10-C11 2°; C9-N10-C11-C12 -2°; hydrogen bond N10-H···O4 2.20 Å, 0.00
2: C1-O2-C3-O4 0°; O2-C3-C5-N6 -180°; N8-C9-N10-C11 -3°; C9-N10-C11-C12 -178°, 3.28